Conformers (calculated, isolated molecules, atoms numbered as in the SMILES, hydrogens last, from a machine-learned potential, ±0.1 kcal/mol)

CC[C@H]1[C@H](N(C)C)OCC[C@]1(B(O)O)S(=O)(=O)CC(=O)O

conformer,shape,relative energy (kcal/mol)
1,C1-C2-C3-C4 89°; C3-C4-N5-C6 165°; C10-C11-B12-O13 -144°; C11-B12-O13-H39 1°; C11-B12-O14-H40 177°; hydrogen bond O13-H···O16 2.04 Å,0.00
2,C1-C2-C3-C4 91°; C3-C4-N5-C6 162°; C10-C11-B12-O13 -43°; C11-B12-O13-H39 -176°; C11-B12-O14-H40 178°; C2 on C3 equatorial; N5 on C4 equatorial; B12 on C11 axial; S15 on C11 equatorial; hydrogen bond O21-H···O16 1.85 Å,2.22
3,C1-C2-C3-C4 82°; C3-C4-N5-C6 81°; C10-C11-B12-O13 -4°; C11-B12-O13-H39 -11°; C11-B12-O14-H40 178°; C2 on C3 axial; N5 on C4 axial; B12 on C11 equatorial; S15 on C11 axial,3.67
4,C1-C2-C3-C4 -71°; C3-C4-N5-C6 59°; C10-C11-B12-O13 -5°; C11-B12-O13-H39 -11°; C11-B12-O14-H40 175°; C2 on C3 axial; N5 on C4 axial; B12 on C11 equatorial; S15 on C11 axial,4.39
5,C1-C2-C3-C4 59°; C3-C4-N5-C6 -62°; C10-C11-B12-O13 -28°; C11-B12-O13-H39 -178°; C11-B12-O14-H40 178°,6.02

CC[C@H]1[C@@H](N(C)C)OCC[C@@]1(B(O)O)S(=O)(=O)CC(=O)O

conformer,shape,relative energy (kcal/mol)
1,C1-C2-C3-C4 137°; C3-C4-N5-C6 -57°; C10-C11-B12-O13 54°; C11-B12-O13-H39 15°; C11-B12-O14-H40 -178°; C2 on C3 axial; N5 on C4 equatorial; B12 on C11 axial; S15 on C11 equatorial; hydrogen bond O13-H···O16 1.98 Å,0.00
2,C1-C2-C3-C4 -55°; C3-C4-N5-C6 -61°; C10-C11-B12-O13 12°; C11-B12-O13-H39 177°; C11-B12-O14-H40 -177°; C2 on C3 axial; N5 on C4 equatorial; B12 on C11 axial; S15 on C11 equatorial; hydrogen bond O21-H···O17 1.79 Å,2.17
3,C1-C2-C3-C4 137°; C3-C4-N5-C6 -56°; C10-C11-B12-O13 30°; C11-B12-O13-H39 178°; C11-B12-O14-H40 -176°; C2 on C3 axial; N5 on C4 equatorial; B12 on C11 axial; S15 on C11 equatorial,5.88

CC[C@H]1[C@H]2CCSCN(C[C@H]3C[C@@H](C(C)(C)C)CN3)[C@H]2C[C@H]1N

conformer,shape,relative energy (kcal/mol)
1,C1-C2-C3-C4 168°; C8-N9-C10-C11 142°; N9-C10-C11-C12 -178°; C12-C13-C14-C15 -174°; C21-C22-N23-H59 -173°,0.00
2,C1-C2-C3-C4 58°; C8-N9-C10-C11 158°; N9-C10-C11-C12 -37°; C12-C13-C14-C15 -56°; C21-C22-N23-H59 -174°,0.31
3,C1-C2-C3-C4 59°; C8-N9-C10-C11 129°; N9-C10-C11-C12 -57°; C12-C13-C14-C15 -61°; C21-C22-N23-H59 -175°,0.36
4,C1-C2-C3-C4 59°; C8-N9-C10-C11 60°; N9-C10-C11-C12 60°; C12-C13-C14-C15 -174°; C21-C22-N23-H59 63°,0.82
5,C1-C2-C3-C4 169°; C8-N9-C10-C11 127°; N9-C10-C11-C12 -56°; C12-C13-C14-C15 -57°; C21-C22-N23-H59 -63°,1.66

CC[C@@H]1[C@@H](C(C)(C)C)C[C@](/C=C/C(C)C)(N(C)C)N[C@H]1N

conformer,shape,relative energy (kcal/mol)
1,C1-C2-C3-C4 -120°; C3-C4-C5-C6 53°; C9-C10-C11-C12 104°; C11-C12-C13-C14 -123°; C9-C10-N16-C17 54°; C2 on C3 equatorial; C5 on C4 equatorial; C11 on C10 equatorial; N16 on C10 axial; N21 on C20 equatorial,0.00
2,C1-C2-C3-C4 -120°; C3-C4-C5-C6 -70°; C9-C10-C11-C12 -25°; C11-C12-C13-C14 -2°; C9-C10-N16-C17 57°; C2 on C3 equatorial; C5 on C4 equatorial; C11 on C10 equatorial; N16 on C10 axial; N21 on C20 equatorial,0.71
3,C1-C2-C3-C4 -120°; C3-C4-C5-C6 173°; C9-C10-C11-C12 -22°; C11-C12-C13-C14 4°; C9-C10-N16-C17 56°; C2 on C3 equatorial; C5 on C4 equatorial; C11 on C10 equatorial; N16 on C10 axial; N21 on C20 equatorial,0.87
4,C1-C2-C3-C4 -121°; C3-C4-C5-C6 174°; C9-C10-C11-C12 -13°; C11-C12-C13-C14 1°; C9-C10-N16-C17 -179°; C2 on C3 equatorial; C5 on C4 equatorial; C11 on C10 equatorial; N16 on C10 axial; N21 on C20 equatorial,0.89
5,C1-C2-C3-C4 45°; C3-C4-C5-C6 -164°; C9-C10-C11-C12 -20°; C11-C12-C13-C14 -120°; C9-C10-N16-C17 56°,1.14

CC[C@H]1[C@H](/N=C\[C@H]2CC[C@H](O)N2)CN1CNc1ccccc1

conformer,shape,relative energy (kcal/mol)
1,C1-C2-C3-C4 72°; C3-C4-N5-C6 152°; N5-C6-C7-C8 151°; C9-C10-O11-H37 -153°; C13-N14-C15-N16 -60°,0.00
2,C1-C2-C3-C4 67°; C3-C4-N5-C6 145°; N5-C6-C7-C8 162°; C9-C10-O11-H37 -166°; C13-N14-C15-N16 77°,0.56
3,C1-C2-C3-C4 -53°; C3-C4-N5-C6 154°; N5-C6-C7-C8 106°; C9-C10-O11-H37 172°; C13-N14-C15-N16 178°,0.81
4,C1-C2-C3-C4 -52°; C3-C4-N5-C6 161°; N5-C6-C7-C8 146°; C9-C10-O11-H37 -152°; C13-N14-C15-N16 176°,0.94
5,C1-C2-C3-C4 -49°; C3-C4-N5-C6 153°; N5-C6-C7-C8 -68°; C9-C10-O11-H37 -45°; C13-N14-C15-N16 178°,2.86

CC[C@H]1[C@H](/N=C\[C@@H]2CC[C@@H](O)N2)CN1CNc1ccccc1

conformer,shape,relative energy (kcal/mol)
1,C1-C2-C3-C4 70°; C3-C4-N5-C6 141°; N5-C6-C7-C8 -91°; C9-C10-O11-H37 -173°; C13-N14-C15-N16 -171°,0.00
2,C1-C2-C3-C4 -171°; C3-C4-N5-C6 146°; N5-C6-C7-C8 -178°; C9-C10-O11-H37 150°; C13-N14-C15-N16 67°,0.74
3,C1-C2-C3-C4 -51°; C3-C4-N5-C6 -163°; N5-C6-C7-C8 -125°; C9-C10-O11-H37 -70°; C13-N14-C15-N16 76°,1.71
4,C1-C2-C3-C4 -177°; C3-C4-N5-C6 174°; N5-C6-C7-C8 -87°; C9-C10-O11-H37 47°; C13-N14-C15-N16 -176°,2.00